# Conformers (computed, gas phase, atoms numbered as in the SMILES, hydrogens last, ±0.4 kJ/mol)

## O=C(C[N+](=O)[O-])SCc1cccs1

conformer: shape | ΔE (kJ/mol)
1: O1-C2-C3-N4 -19°; C2-C3-N4-O5 98°; O1-C2-S7-C8 -7°; C2-S7-C8-C9 -82°; S7-C8-C9-C10 93° | 0.0
2: O1-C2-C3-N4 -158°; C2-C3-N4-O5 92°; O1-C2-S7-C8 0°; C2-S7-C8-C9 -85°; S7-C8-C9-C10 97° | 3.0
3: O1-C2-C3-N4 -17°; C2-C3-N4-O5 98°; O1-C2-S7-C8 -2°; C2-S7-C8-C9 178°; S7-C8-C9-C10 -98° | 4.9
4: O1-C2-C3-N4 -19°; C2-C3-N4-O5 100°; O1-C2-S7-C8 -4°; C2-S7-C8-C9 173°; S7-C8-C9-C10 97° | 5.2

## O=C(C[SiH3])SCOc1ccccc1

1: O1-C2-C3-Si4 82°; O1-C2-S5-C6 -14°; C2-S5-C6-O7 -111°; S5-C6-O7-C8 66°; C6-O7-C8-C9 -146° | 0.0
2: O1-C2-C3-Si4 78°; O1-C2-S5-C6 -1°; C2-S5-C6-O7 172°; S5-C6-O7-C8 79°; C6-O7-C8-C9 174° | 12.1
3: O1-C2-C3-Si4 76°; O1-C2-S5-C6 -2°; C2-S5-C6-O7 176°; S5-C6-O7-C8 -80°; C6-O7-C8-C9 -176° | 12.5
4: O1-C2-C3-Si4 76°; O1-C2-S5-C6 -3°; C2-S5-C6-O7 -179°; S5-C6-O7-C8 178°; C6-O7-C8-C9 1° | 16.6